Computed conformers (gas phase, atoms numbered as in the SMILES, hydrogens last, from a machine-learned potential, ±0.1 kcal/mol)

CC(C)N[C@@H]1CSC[C@H](O)C[C@@H]1C#N:

conformer  shape                                                                                     energy above the lowest (kcal/mol)
1          C1-C2-N4-C5 -170°; C2-N4-C5-C6 -180°; C8-C9-O10-H29 -63°                                  0.00
2          C1-C2-N4-C5 -66°; C2-N4-C5-C6 -66°; C8-C9-O10-H29 -109°; hydrogen bond O10-H···N4 1.86 Å  0.63
3          C1-C2-N4-C5 70°; C2-N4-C5-C6 -173°; C8-C9-O10-H29 -60°                                    1.05
4          C1-C2-N4-C5 64°; C2-N4-C5-C6 -177°; C8-C9-O10-H29 -62°                                    2.76
5          C1-C2-N4-C5 -61°; C2-N4-C5-C6 -62°; C8-C9-O10-H29 58°                                     2.84

CC(C)N[C@@H]1CSC[C@H](O)C[C@H]1C#N:

conformer  shape                                                     energy above the lowest (kcal/mol)
1          C1-C2-N4-C5 63°; C2-N4-C5-C6 178°; C8-C9-O10-H29 -62°     0.00
2          C1-C2-N4-C5 63°; C2-N4-C5-C6 178°; C8-C9-O10-H29 66°      0.63
3          C1-C2-N4-C5 -176°; C2-N4-C5-C6 -64°; C8-C9-O10-H29 172°   2.26
4          C1-C2-N4-C5 -167°; C2-N4-C5-C6 -126°; C8-C9-O10-H29 172°  3.08

CC(C)NC[C@@H]1C[C@@H]2CN[C@@H]3C[C@@H](CO)[C@H]3[C@@H]2C1:

conformer  shape                                                                                                                                                                                 energy above the lowest (kcal/mol)
1          C1-C2-N4-C5 73°; C2-N4-C5-C6 175°; N4-C5-C6-C7 -176°; C12-C13-C14-O15 -74°; C13-C14-O15-H42 57°; C7 on C8 axial; C12 on C11 equatorial; C13 on C16 equatorial; C18 on C17 equatorial  0.00
2          C1-C2-N4-C5 64°; C2-N4-C5-C6 53°; N4-C5-C6-C7 179°; C12-C13-C14-O15 173°; C13-C14-O15-H42 -56°; C7 on C8 axial; C12 on C11 equatorial; C13 on C16 equatorial; C18 on C17 equatorial   0.12
3          C1-C2-N4-C5 60°; C2-N4-C5-C6 171°; N4-C5-C6-C7 -62°; C12-C13-C14-O15 174°; C13-C14-O15-H42 -56°                                                                                       0.65
4          C1-C2-N4-C5 166°; C2-N4-C5-C6 -175°; N4-C5-C6-C7 -177°; C12-C13-C14-O15 -72°; C13-C14-O15-H42 -180°                                                                                   0.88
5          C1-C2-N4-C5 169°; C2-N4-C5-C6 -171°; N4-C5-C6-C7 -60°; C12-C13-C14-O15 -69°; C13-C14-O15-H42 -58°                                                                                     0.89

CC(C)NC[C@@H]1C[C@@H]2CN[C@@H]3C[C@H](CO)[C@H]3[C@@H]2C1:

conformer  shape                                                                                               energy above the lowest (kcal/mol)
1          C1-C2-N4-C5 166°; C2-N4-C5-C6 -175°; N4-C5-C6-C7 -178°; C12-C13-C14-O15 -54°; C13-C14-O15-H42 175°  0.00
2          C1-C2-N4-C5 165°; C2-N4-C5-C6 -177°; N4-C5-C6-C7 -64°; C12-C13-C14-O15 -54°; C13-C14-O15-H42 179°   0.29
3          C1-C2-N4-C5 68°; C2-N4-C5-C6 -108°; N4-C5-C6-C7 -64°; C12-C13-C14-O15 -170°; C13-C14-O15-H42 55°    0.63
4          C1-C2-N4-C5 64°; C2-N4-C5-C6 54°; N4-C5-C6-C7 175°; C12-C13-C14-O15 66°; C13-C14-O15-H42 61°        0.92
5          C1-C2-N4-C5 -72°; C2-N4-C5-C6 -99°; N4-C5-C6-C7 -179°; C12-C13-C14-O15 -171°; C13-C14-O15-H42 54°   1.00

CC(C)NCN1[C@@H](Br)CC1(Br)Br:

conformer  shape                                                 energy above the lowest (kcal/mol)
1          C1-C2-N4-C5 63°; C2-N4-C5-N6 53°; N4-C5-N6-C7 59°     0.00
2          C1-C2-N4-C5 78°; C2-N4-C5-N6 -155°; N4-C5-N6-C7 41°   1.56
3          C1-C2-N4-C5 176°; C2-N4-C5-N6 -161°; N4-C5-N6-C7 61°  1.61
4          C1-C2-N4-C5 -67°; C2-N4-C5-N6 -77°; N4-C5-N6-C7 171°  2.38
5          C1-C2-N4-C5 -66°; C2-N4-C5-N6 96°; N4-C5-N6-C7 -173°  2.58

CC(C)NCc1c(OC(F)(F)F)cc(O)nc1CNC(C)(C)C:

conformer  shape                                                                                       energy above the lowest (kcal/mol)
1          C1-C2-N4-C5 169°; C2-N4-C5-C6 -169°; N4-C5-C6-C7 95°; C6-C7-O8-C9 176°; C7-O8-C9-F10 63°    0.00
2          C1-C2-N4-C5 179°; C2-N4-C5-C6 -175°; N4-C5-C6-C7 96°; C6-C7-O8-C9 -174°; C7-O8-C9-F10 -64°  0.38
3          C1-C2-N4-C5 60°; C2-N4-C5-C6 174°; N4-C5-C6-C7 107°; C6-C7-O8-C9 -104°; C7-O8-C9-F10 -64°   0.78
4          C1-C2-N4-C5 -79°; C2-N4-C5-C6 68°; N4-C5-C6-C7 69°; C6-C7-O8-C9 178°; C7-O8-C9-F10 -179°    2.64